Heart cut from silicon, H46Si44, heated, 1.5 ps at each temperature, computed

temperature (K)	bonds left from before heating	pieces	outcome
300	100%	1	holds its shape
700	100%	1	holds its shape
1100	100%	1	holds its shape
1600	100%	1	holds its shape
2200	100%	1	holds its shape

---

Octopus cut from germanium, Ge42H48, heated, 1.5 ps at each temperature

temperature (K)	bonds left from before heating	pieces	outcome
300	100%	1	holds its shape
700	100%	1	holds its shape
1100	100%	1	holds its shape
1600	100%	1	holds its shape
2200	97%	1	holds its shape

---

Pyramid cut from silicon carbide, C6H18Si7, heated, 1.5 ps at each temperature

| temperature (K) | bonds left from before heating | pieces | outcome |
| --- | --- | --- | --- |
| 300 | 100% | 1 | holds its shape |
| 700 | 100% | 1 | holds its shape |
| 1100 | 100% | 1 | holds its shape |
| 1600 | 100% | 1 | holds its shape |
| 2200 | 100% | 1 | holds its shape |

---

Rocket cut from zinc sulfide, Zn11S11

Root-mean-square spreads of the atoms along three axes (Å): as cut 5.5 × 1.8 × 1.4, relaxed 3.4 × 1.4 × 1.4

Energy released: 21.1 eV, ±2%